# Reaction thermochemistry (computed, gas phase, 298.15 K, ±4 kJ/mol)

reaction,ΔH (kJ/mol),ΔG (kJ/mol)
COc1cc(C(=O)NCC(C)(C)C)ccc1[N+](=O)[O-] + O ⇌ COc1cccc(C(=O)NCC(C)(C)C)c1 + O[N+](=O)[O-],101.8,95.7
CC(C)(C)CN + COc1cccc(C(=O)O)c1 ⇌ COc1cccc(C(=O)NCC(C)(C)C)c1 + O,-28.4,-20.2
COc1cccc(C(=O)NCC(C)=NO)c1 + O ⇌ COc1cccc(C(=O)NCC(C)=O)c1 + NO,41.9,33.8
COc1cccc(C(=O)NCC(C)O)c1 ⇌ COc1cccc(C(=O)NCC(C)=O)c1 + [H][H],56.8,14.7
COc1ccc([N+](=O)[O-])c(C(=O)NCC(F)(F)F)c1 + O ⇌ COc1cccc(C(=O)NCC(F)(F)F)c1 + O[N+](=O)[O-],103.1,95.7
COc1cc(C(=O)NCC(F)(F)F)cc([N+](=O)[O-])c1 + O ⇌ COc1cccc(C(=O)NCC(F)(F)F)c1 + O[N+](=O)[O-],123.0,116.2